## Computed conformers (isolated molecules, atoms numbered as in the SMILES, hydrogens last, ±0.1 kcal/mol)

### O=C(Cc1cccs1)SCCF

| conformer | shape | energy above the lowest (kcal/mol) |
| --- | --- | --- |
| 1 | O1-C2-C3-C4 85°; C2-C3-C4-C5 -77°; O1-C2-S9-C10 -4°; C2-S9-C10-C11 -81°; S9-C10-C11-F12 -179° | 0.00 |
| 2 | O1-C2-C3-C4 -78°; C2-C3-C4-C5 -107°; O1-C2-S9-C10 2°; C2-S9-C10-C11 -82°; S9-C10-C11-F12 -66° | 0.05 |
| 3 | O1-C2-C3-C4 84°; C2-C3-C4-C5 102°; O1-C2-S9-C10 -2°; C2-S9-C10-C11 82°; S9-C10-C11-F12 177° | 0.09 |
| 4 | O1-C2-C3-C4 69°; C2-C3-C4-C5 -85°; O1-C2-S9-C10 -2°; C2-S9-C10-C11 -83°; S9-C10-C11-F12 -178° | 0.10 |
| 5 | O1-C2-C3-C4 -75°; C2-C3-C4-C5 88°; O1-C2-S9-C10 3°; C2-S9-C10-C11 -82°; S9-C10-C11-F12 -65° | 0.26 |

### CC(=O)/C(=N\[C@H]1CC[C@H](Cl)C1)c1cccc(C)c1

| conformer | shape | energy above the lowest (kcal/mol) |
| --- | --- | --- |
| 1 | C1-C2-C4-N5 -99°; C4-N5-C6-C7 143°; C2-C4-C12-C13 17° | 0.00 |
| 2 | C1-C2-C4-N5 -100°; C4-N5-C6-C7 146°; C2-C4-C12-C13 18° | 0.04 |
| 3 | C1-C2-C4-N5 -100°; C4-N5-C6-C7 147°; C2-C4-C12-C13 -162° | 0.11 |
| 4 | C1-C2-C4-N5 99°; C4-N5-C6-C7 99°; C2-C4-C12-C13 -18° | 0.27 |
| 5 | C1-C2-C4-N5 89°; C4-N5-C6-C7 126°; C2-C4-C12-C13 -11° | 0.84 |

### N#C[C@]1(C=O)C[C@@H]2N(/C=N/O)CN[C@@]21Br

| conformer | shape | energy above the lowest (kcal/mol) |
| --- | --- | --- |
| 1 | C2-C3-C4-O5 -144°; C7-N8-C9-N10 153°; C9-N10-O11-H21 -180° | 0.00 |
| 2 | C2-C3-C4-O5 -143°; C7-N8-C9-N10 14°; C9-N10-O11-H21 -179° | 0.85 |
| 3 | C2-C3-C4-O5 -144°; C7-N8-C9-N10 -163°; C9-N10-O11-H21 180° | 1.12 |
| 4 | C2-C3-C4-O5 -133°; C7-N8-C9-N10 -16°; C9-N10-O11-H21 180° | 3.01 |